Reaction enthalpies from bond strengths (computed, gas phase, 298.15 K, bond dissociation enthalpies in kcal/mol, ±0.6 kcal/mol)

SC1CCCCCCC1 + ClCl (chlorine) → SC1(Cl)CCCCCCC1 + Cl (hydrogen chloride): ΔH -31.3 kcal/mol
  broken: C-H in SC1CCCCCCC1 89.7, Cl-Cl in ClCl (chlorine) 57.8
  formed: C-Cl in SC1(Cl)CCCCCCC1 75.8, H-Cl in Cl (hydrogen chloride) 103.0

SCC(Nc1nc(Cl)c(Cl)o1)Oc1ncno1 + ClCl (chlorine) → Cl (hydrogen chloride) + SCC(Cl)(Nc1nc(Cl)c(Cl)o1)Oc1ncno1: ΔH -21.6 kcal/mol
  broken: H-C in SCC(Nc1nc(Cl)c(Cl)o1)Oc1ncno1 100.2, Cl-Cl in ClCl (chlorine) 57.8
  formed: H-Cl in Cl (hydrogen chloride) 103.0, C-Cl in SCC(Cl)(Nc1nc(Cl)c(Cl)o1)Oc1ncno1 76.6